Calculated conformers (isolated molecules, atoms numbered as in the SMILES, hydrogens last, machine-learned potential, ±0.4 kJ/mol)

NC(=O)c1cccnc1CC(=O)c1cccc(OC(F)(F)F)c1:

conformer: shape | relative energy (kJ/mol)
- 1: H24-N1-C2-O3 -4°; N1-C2-C4-C5 -146°; N8-C9-C10-C11 84°; C9-C10-C11-O12 83°; C10-C11-C13-C14 -163°; hydrogen bond N1-H···O12 1.90 Å | 0.0
- 2: H24-N1-C2-O3 -4°; N1-C2-C4-C5 -145°; N8-C9-C10-C11 83°; C9-C10-C11-O12 79°; C10-C11-C13-C14 17°; hydrogen bond N1-H···O12 1.91 Å | 1.3
- 3: H24-N1-C2-O3 -170°; N1-C2-C4-C5 -145°; N8-C9-C10-C11 83°; C9-C10-C11-O12 81°; C10-C11-C13-C14 -164°; hydrogen bond N1-H···O12 1.91 Å | 2.0
- 4: H24-N1-C2-O3 -164°; N1-C2-C4-C5 -137°; N8-C9-C10-C11 86°; C9-C10-C11-O12 31°; C10-C11-C13-C14 -11°; hydrogen bond N1-H···O12 2.01 Å | 7.6
- 5: H24-N1-C2-O3 -156°; N1-C2-C4-C5 40°; N8-C9-C10-C11 -119°; C9-C10-C11-O12 -2°; C10-C11-C13-C14 0° | 8.1

CC/C=C/c1cccc([SiH3])c1:

- 1: C1-C2-C3-C4 119°; C3-C4-C5-C6 -13° | 0.0
- 2: C1-C2-C3-C4 -118°; C3-C4-C5-C6 -14° | 0.0
- 3: C1-C2-C3-C4 119°; C3-C4-C5-C6 -169° | 0.1
- 4: C1-C2-C3-C4 120°; C3-C4-C5-C6 166° | 0.2